**Deprotonation enthalpies, calculated (isolated molecules, 298.15 K, ±1.9 kJ/mol)**

**NCNNc1cnno1**

| ion formed | atom | deprotonation enthalpy (kJ/mol) |
| --- | --- | --- |
| NCN[N-]c1cnno1 | N | 1431.3 |
| NC[N-]Nc1cnno1 | N | 1515.3 |
| [NH-]CNNc1cnno1 | N | 1537.6 |

**N#CCC=CC=CN**

| ion formed | atom | deprotonation enthalpy (kJ/mol) |
| --- | --- | --- |
| N#C[CH-]C=CC=CN | C | 1471.8 |
| N#CCC=CC=C[NH-] | N | 1473.7 |

**OCCCCCF**

| ion formed | atom | deprotonation enthalpy (kJ/mol) |
| --- | --- | --- |
| [O-]CCCCCF | O | 1552.3 |

**CC(C)(CO)[N+](=O)[O-]**

| ion formed | atom | deprotonation enthalpy (kJ/mol) |
| --- | --- | --- |
| CC(C)(C[O-])[N+](=O)[O-] | O | 1505.2 |

**ONCC1CCCC1**

| ion formed | atom | deprotonation enthalpy (kJ/mol) |
| --- | --- | --- |
| [O-]NCC1CCCC1 | O | 1572.8 |
| O[N-]CC1CCCC1 | N | 1618.6 |

**C#CCC=NCS**

| ion formed | atom | deprotonation enthalpy (kJ/mol) |
| --- | --- | --- |
| C#CCC=NC[S-] | S | 1453.4 |
| [C-]#CCC=NCS | C | 1547.1 |

**CCN=CCO**

| ion formed | atom | deprotonation enthalpy (kJ/mol) |
| --- | --- | --- |
| CCN=CC[O-] | O | 1568.0 |

**CCC(C)(O)O**

| ion formed | atom | deprotonation enthalpy (kJ/mol) |
| --- | --- | --- |
| CCC(C)([O-])O | O | 1522.6 |